# Computed conformers of O=S(=O)(NC[C@@H](NC[C@]1(Cl)CCSS1)c1ccon1)c1nnsn1 (isolated molecules, atoms numbered as in the SMILES, hydrogens last, ±0.004 eV)

conformer: shape | relative energy (eV)
1: O1-S2-N4-C5 -37°; S2-N4-C5-C6 -172°; N4-C5-C6-N7 48°; C5-C6-N7-C8 66°; C6-N7-C8-C9 -162° | 0.000
2: O1-S2-N4-C5 -178°; S2-N4-C5-C6 163°; N4-C5-C6-N7 -50°; C5-C6-N7-C8 -173°; C6-N7-C8-C9 -180°; hydrogen bond N4-H···N7 2.17 Å | 0.121
3: O1-S2-N4-C5 37°; S2-N4-C5-C6 98°; N4-C5-C6-N7 51°; C5-C6-N7-C8 -161°; C6-N7-C8-C9 167° | 0.125
4: O1-S2-N4-C5 -37°; S2-N4-C5-C6 -137°; N4-C5-C6-N7 -54°; C5-C6-N7-C8 -170°; C6-N7-C8-C9 -172° | 0.157
5: O1-S2-N4-C5 40°; S2-N4-C5-C6 -150°; N4-C5-C6-N7 -59°; C5-C6-N7-C8 -83°; C6-N7-C8-C9 149° | 0.169